**Computed conformers of CCO[C@@H]1CCCCCCO1 (isolated molecules, atoms numbered as in the SMILES, hydrogens last, machine-learned potential, ±0.004 eV)**

{"conformer": "1", "shape": "C1-C2-O3-C4 179°; C2-O3-C4-C5 -172°", "energy_above_the_lowest_ev": 0.000}
{"conformer": "2", "shape": "C1-C2-O3-C4 -180°; C2-O3-C4-C5 -169°", "energy_above_the_lowest_ev": 0.044}
{"conformer": "3", "shape": "C1-C2-O3-C4 85°; C2-O3-C4-C5 -168°", "energy_above_the_lowest_ev": 0.045}
{"conformer": "4", "shape": "C1-C2-O3-C4 -91°; C2-O3-C4-C5 -167°", "energy_above_the_lowest_ev": 0.054}
{"conformer": "5", "shape": "C1-C2-O3-C4 85°; C2-O3-C4-C5 -166°", "energy_above_the_lowest_ev": 0.088}